Vibrations (computed, gas phase, harmonic)

CC(=O)N[C@H]1CCC[C@@H](OC(C)=O)C1, C10H17NO3

Harmonic vibrations (cm^-1): 33, 38, 45, 54, 71, 87, 103, 109, 208, 219, 257, 299, 303, 330, 372, 400, 456, 465, 478, 509, 551, 612, 630, 653, 681, 810, 864, 884, 919, 932, 939, 963, 994, 1006, 1019, 1058, 1060, 1071, 1075, 1088, 1125, 1155, 1180, 1193, 1238, 1258, 1283, 1290, 1298, 1311, 1344, 1355, 1377, 1382, 1400, 1402, 1405, 1416, 1423, 1480, 1481, 1488, 1490, 1494, 1495, 1499, 1513, 1547, 1743, 1796, 3015, 3020, 3032, 3037, 3055, 3057, 3067, 3070, 3091, 3097, 3102, 3105, 3142, 3142, 3148, 3182, 3652
Zero-point energy: 7.285 eV
Entropy at 298.15 K (vibrations below 60 cm^-1 counted as 60): 525.1 J/(mol K)
Rotational constants (GHz): 1.239, 0.326, 0.279

SC1C=CC=CC=C1, C7H8S

Harmonic vibrations (cm^-1): 94, 192, 248, 269, 338, 397, 426, 463, 594, 624, 719, 766, 786, 823, 902, 909, 949, 972, 980, 989, 989, 1002, 1115, 1235, 1248, 1250, 1289, 1361, 1404, 1444, 1487, 1594, 1670, 1675, 2695, 3090, 3153, 3157, 3163, 3175, 3179, 3184
Zero-point energy: 3.472 eV
Entropy at 298.15 K (vibrations below 60 cm^-1 counted as 60): 354.7 J/(mol K)
Rotational constants (GHz): 2.501, 1.597, 1.362

C[C@@H]1CC[C@H](S(=O)(=O)N[C@H]2CC[C@@H]3CCCC[C@@H]3C2)CC1, C17H31NO2S

Harmonic vibrations (cm^-1): 24, 36, 41, 75, 81, 110, 146, 171, 187, 195, 203, 234, 242, 259, 286, 297, 310, 333, 341, 357, 361, 386, 400, 426, 437, 455, 463, 468, 488, 511, 526, 581, 594, 613, 663, 700, 741, 763, 793, 799, 813, 829, 854, 863, 882, 887, 895, 909, 917, 947, 950, 970, 978, 983, 995, 998, 1016, 1018, 1048, 1057, 1065, 1068, 1098, 1110, 1111, 1113, 1125, 1137, 1143, 1152, 1170, 1175, 1179, 1187, 1194, 1239, 1254, 1260, 1265, 1286, 1295, 1301, 1310, 1323, 1327, 1330, 1340, 1345, 1353, 1358, 1366, 1369, 1372, 1374, 1378, 1385, 1388, 1394, 1395, 1396, 1406, 1411, 1414, 1417, 1425, 1440, 1483, 1485, 1488, 1488, 1490, 1494, 1496, 1499, 1503, 1506, 1508, 1509, 1513, 2985, 2998, 3011, 3016, 3019, 3022, 3024, 3025, 3026, 3028, 3028, 3030, 3035, 3039, 3043, 3057, 3061, 3066, 3068, 3070, 3075, 3077, 3079, 3081, 3084, 3090, 3093, 3100, 3103, 3106, 3557
Zero-point energy: 12.857 eV
Entropy at 298.15 K (vibrations below 60 cm^-1 counted as 60): 599.0 J/(mol K)
Rotational constants (GHz): 0.699, 0.135, 0.131

C=C/C=C(/C(=O)C=O)C1CCC1, C10H12O2

Harmonic vibrations (cm^-1): 39, 60, 91, 98, 124, 156, 172, 196, 243, 299, 313, 375, 420, 475, 529, 576, 651, 671, 700, 760, 797, 889, 918, 926, 948, 951, 959, 972, 993, 1008, 1024, 1061, 1097, 1137, 1202, 1208, 1250, 1252, 1263, 1277, 1285, 1306, 1330, 1344, 1378, 1415, 1464, 1484, 1492, 1518, 1625, 1673, 1696, 1770, 2965, 3045, 3057, 3063, 3070, 3116, 3131, 3148, 3149, 3189, 3215, 3248
Zero-point energy: 5.347 eV
Entropy at 298.15 K (vibrations below 60 cm^-1 counted as 60): 460.5 J/(mol K)
Rotational constants (GHz): 0.987, 0.822, 0.487

C=C/C=C(\C(=O)C=O)C1CCC1, C10H12O2

Harmonic vibrations (cm^-1): 41, 59, 89, 94, 122, 135, 165, 200, 222, 297, 320, 379, 418, 476, 504, 556, 658, 686, 707, 758, 798, 849, 915, 928, 943, 945, 963, 977, 995, 1012, 1028, 1061, 1135, 1157, 1198, 1204, 1242, 1255, 1260, 1266, 1279, 1289, 1322, 1346, 1372, 1386, 1457, 1484, 1491, 1518, 1625, 1670, 1718, 1771, 2969, 3053, 3058, 3074, 3076, 3119, 3121, 3138, 3140, 3146, 3213, 3246
Zero-point energy: 5.337 eV
Entropy at 298.15 K (vibrations below 60 cm^-1 counted as 60): 463.1 J/(mol K)
Rotational constants (GHz): 1.095, 0.750, 0.501

C=CC/C=C/C=N/B(O)O, C6H10BNO2

Harmonic vibrations (cm^-1): 22, 45, 69, 79, 108, 185, 212, 232, 316, 388, 410, 462, 506, 524, 548, 594, 662, 706, 831, 870, 909, 940, 949, 996, 1012, 1020, 1031, 1037, 1076, 1131, 1184, 1230, 1289, 1319, 1321, 1334, 1363, 1426, 1434, 1457, 1481, 1681, 1692, 1708, 3006, 3032, 3080, 3138, 3143, 3155, 3172, 3238, 3868, 3880
Zero-point energy: 4.370 eV
Entropy at 298.15 K (vibrations below 60 cm^-1 counted as 60): 444.8 J/(mol K)
Rotational constants (GHz): 5.079, 0.358, 0.351